## Bonds broken and formed, computed (gas phase, 298.15 K, bond dissociation enthalpies in kcal/mol, machine-learned potential, ±0.5 kcal/mol)

CSC(Br)C[Si](C)(C)C + CCl → C[Si](C)(C)C + CSC(Br)CCl: ΔH -0.5 kcal/mol
  broken: Si-C in CSC(Br)C[Si](C)(C)C 89.6, C-Cl in CCl 83.6
  formed: Si-C in C[Si](C)(C)C 93.0, C-Cl in CSC(Br)CCl 80.7

O=C(O)C1C=CCCC1 + N → NO + O=CC1C=CCCC1: ΔH 63.3 kcal/mol
  broken: O-C in O=C(O)C1C=CCCC1 108.6, N-H in N 107.2
  formed: O-N in NO 63.6, C-H in O=CC1C=CCCC1 88.9